Tautomers, computed (isolated molecules, 298.15 K, ±2 kJ/mol)

{"tautomer_a": "C=C(O)N=C1CC=C(SC)C=C1C(=O)O", "tautomer_b": "CSc1ccc(NC(C)=O)c(C(=O)O)c1", "delta_h_a_to_b_kj_per_mol": -212, "delta_g_a_to_b_kj_per_mol": -214}
{"tautomer_a": "CSC1=CC(C(=O)O)C(=NC(C)=O)C=C1", "tautomer_b": "CSc1ccc(NC(C)=O)c(C(=O)O)c1", "delta_h_a_to_b_kj_per_mol": -159, "delta_g_a_to_b_kj_per_mol": -159}
{"tautomer_a": "CSc1ccc(N=C(C)O)c(C(=O)O)c1", "tautomer_b": "CSc1ccc(NC(C)=O)c(C(=O)O)c1", "delta_h_a_to_b_kj_per_mol": -52, "delta_g_a_to_b_kj_per_mol": -56}
{"tautomer_a": "C=C(O)Nc1ccc(SC)cc1C(=O)O", "tautomer_b": "CSc1ccc(NC(C)=O)c(C(=O)O)c1", "delta_h_a_to_b_kj_per_mol": -104, "delta_g_a_to_b_kj_per_mol": -107}
{"tautomer_a": "N#CC1=CCC(=O)C=C1", "tautomer_b": "N#Cc1ccc(O)cc1", "delta_h_a_to_b_kj_per_mol": -84, "delta_g_a_to_b_kj_per_mol": -81}
{"tautomer_a": "Cc1cccc(NC(O)=C[N+](=O)[O-])c1", "tautomer_b": "Cc1cccc(NC(=O)C[N+](=O)[O-])c1", "delta_h_a_to_b_kj_per_mol": -36, "delta_g_a_to_b_kj_per_mol": -39}
{"tautomer_a": "Cc1cccc(N=C(O)C=[N+]([O-])O)c1", "tautomer_b": "Cc1cccc(NC(=O)C[N+](=O)[O-])c1", "delta_h_a_to_b_kj_per_mol": -83, "delta_g_a_to_b_kj_per_mol": -83}
{"tautomer_a": "Cc1cccc(NC(=O)C=[N+]([O-])O)c1", "tautomer_b": "Cc1cccc(NC(=O)C[N+](=O)[O-])c1", "delta_h_a_to_b_kj_per_mol": -29, "delta_g_a_to_b_kj_per_mol": -30}
{"tautomer_a": "Cc1cccc(NC(O)=C=[N+]([O-])O)c1", "tautomer_b": "Cc1cccc(NC(=O)C[N+](=O)[O-])c1", "delta_h_a_to_b_kj_per_mol": -227, "delta_g_a_to_b_kj_per_mol": -226}
{"tautomer_a": "C#CCN=C(O)OCC=O", "tautomer_b": "C#CCNC(=O)OCC=O", "delta_h_a_to_b_kj_per_mol": -80, "delta_g_a_to_b_kj_per_mol": -83}
{"tautomer_a": "C#CCNC(=O)OC=CO", "tautomer_b": "C#CCNC(=O)OCC=O", "delta_h_a_to_b_kj_per_mol": -28, "delta_g_a_to_b_kj_per_mol": -31}
{"tautomer_a": "C#CCN=C(O)OC=CO", "tautomer_b": "C#CCNC(=O)OCC=O", "delta_h_a_to_b_kj_per_mol": -107, "delta_g_a_to_b_kj_per_mol": -110}
{"tautomer_a": "C=C(O)OC1OC1Br", "tautomer_b": "CC(=O)OC1OC1Br", "delta_h_a_to_b_kj_per_mol": -103, "delta_g_a_to_b_kj_per_mol": -106}
{"tautomer_a": "O=C(O)C1=CSC(=Cc2ccccc2)N1", "tautomer_b": "O=C(O)c1csc(Cc2ccccc2)n1", "delta_h_a_to_b_kj_per_mol": -70, "delta_g_a_to_b_kj_per_mol": -68}
{"tautomer_a": "C=C(O)Oc1cccc(N)n1", "tautomer_b": "CC(=O)Oc1cccc(N)n1", "delta_h_a_to_b_kj_per_mol": -88, "delta_g_a_to_b_kj_per_mol": -92}
{"tautomer_a": "CC(=O)Oc1cccc(=N)[nH]1", "tautomer_b": "CC(=O)Oc1cccc(N)n1", "delta_h_a_to_b_kj_per_mol": -75, "delta_g_a_to_b_kj_per_mol": -75}
{"tautomer_a": "C=C(O)Oc1cccc(=N)[nH]1", "tautomer_b": "CC(=O)Oc1cccc(N)n1", "delta_h_a_to_b_kj_per_mol": -175, "delta_g_a_to_b_kj_per_mol": -176}
{"tautomer_a": "C=C(O)NCC(C)(C)C(C)C", "tautomer_b": "CC(=O)NCC(C)(C)C(C)C", "delta_h_a_to_b_kj_per_mol": -105, "delta_g_a_to_b_kj_per_mol": -107}
{"tautomer_a": "CC(O)=NCC(C)(C)C(C)C", "tautomer_b": "CC(=O)NCC(C)(C)C(C)C", "delta_h_a_to_b_kj_per_mol": -55, "delta_g_a_to_b_kj_per_mol": -55}